## Calculated bonds broken and formed (isolated molecules, 298.15 K, bond dissociation enthalpies in kcal/mol, ±0.4 kcal/mol)

CC(C=O)CCBr + hydrogen, [H][H] -> bromoethane, CCBr + propanal, CCC=O; broken C-C in CC(C=O)CCBr 77.2, H-H in hydrogen, [H][H] 104.1; formed C-H in bromoethane, CCBr 99.6, C-H in propanal, CCC=O 90.2; ΔH 181.3 - 189.8 = -8.5 kcal/mol